## (NaBr)8 clusters (machine-learned potential, ±0.05 eV), computed

| isomer | shape | neighbours per atom | relative energy (eV) |
| --- | --- | --- | --- |
| A | long | 3.5 | 0.0 |
| B | compact | 3.5 | 0.3 |
| C | compact | 3.0 | 0.4 |

Isomer A (Å):
16
Na8Br8
Na      1.478     -3.692      0.120
Br      1.742      2.281      1.534
Na      2.573     -0.409      1.456
Br     -0.718      4.172      4.371
Na     -0.756      1.378      0.341
Br     -1.916      3.940      0.302
Na      0.323      1.590      3.970
Br      0.174     -4.566      2.397
Br      3.885     -2.884      1.210
Na      0.280      4.625      1.835
Br      0.268     -1.205     -0.127
Na     -2.803      3.233      2.820
Br     -2.113      0.542      2.773
Na     -0.732     -1.903      2.513
Br      1.510     -0.964      4.104
Na      2.475     -3.504      3.505

Neighbours:
Br: 4 with 4 Na, 4 with 3 Na
Na: 4 with 3 Br, 4 with 4 Br

Isomer B (Å):
Br 3.407 0.949 1.501
Br 0.021 -2.021 -2.345
Br 2.270 1.404 -2.828
Na -2.172 -0.269 -1.540
Na 2.386 -0.817 3.329
Na 0.421 -0.051 -4.229
Na -0.885 -3.413 -0.156
Na -1.194 -0.652 2.237
Na 1.789 -0.295 -0.541
Br -3.054 -1.896 0.558
Na -0.038 2.711 -2.199
Na 1.151 2.248 2.311
Br 1.023 -2.419 1.546
Br -0.624 1.502 0.268
Br 0.216 0.614 4.312
Br -1.892 1.420 -3.765

Neighbours:
Br: 5 with 3 Na, 2 with 4 Na, 1 with 5 Na
Na: 5 with 3 Br, 2 with 4 Br, 1 with 5 Br

Isomer C (Å):
16
Na8Br8
Br     -0.589     -3.452      1.075
Br      0.680     -1.329     -3.009
Na      0.611      1.350     -2.225
Br     -2.777      0.801      1.344
Br      3.418     -2.303      0.920
Na     -3.618      1.237     -1.247
Na     -2.726     -1.851      0.469
Br     -4.001     -1.442     -1.952
Br     -1.882      1.955     -3.254
Br      1.656      2.161      0.169
Na      3.165      0.348      1.598
Na      1.351     -2.845     -0.830
Na      1.354     -2.502      2.793
Na     -1.946     -0.809     -3.656
Br      1.429      0.065      3.771
Na     -0.241      1.493      2.101

Neighbours:
Br: 8 with 3 Na
Na: 8 with 3 Br

## (NaOH)5 clusters (machine-learned potential, ±0.5 kcal/mol)

isomer,shape,neighbours per atom,relative energy (kcal/mol)
A,compact,2.7,0
B,compact,2.5,2
C,compact,2.5,10
D,compact,2.7,14
E,compact,2.5,17
F,compact,2.5,21

Isomer A (Å):
atom,x,y,z
H,-2.630,-0.470,0.981
H,2.139,0.033,1.301
O,-1.834,-0.313,0.472
Na,-0.443,1.027,1.915
O,-1.562,2.807,1.657
Na,-1.755,-0.715,-1.774
Na,-0.054,-1.746,0.546
O,-0.964,1.311,-2.068
Na,-2.007,1.991,-0.247
H,0.500,-2.482,-2.199
H,-1.627,3.658,2.083
O,0.104,-1.835,-1.621
Na,0.878,0.278,-1.249
H,-0.884,1.859,-2.847
O,1.247,-0.029,0.965

Neighbours:
H: 5 with 1 O
Na: 5 with 3 O
O: 3 with 1 H and 3 Na, 1 with 1 H and 4 Na, 1 with 1 H and 2 Na

Isomer B (Å):
atom,x,y,z
H,-2.009,-1.413,1.440
H,2.642,-0.044,1.230
O,-1.215,-1.171,0.966
Na,-0.036,0.559,1.817
O,-0.613,2.644,1.673
Na,-1.259,-0.847,-1.228
Na,0.710,-2.187,0.561
O,-0.360,1.160,-1.835
Na,-0.714,2.740,-0.404
H,0.722,-2.697,-2.315
H,-0.757,3.265,2.382
O,0.568,-2.044,-1.637
Na,1.509,-0.053,-1.361
H,-0.462,1.336,-2.771
O,1.812,-0.289,0.824

Neighbours:
H: 5 with 1 O
Na: 4 with 3 O, 1 with 2 O
O: 4 with 1 H and 3 Na, 1 with 1 H and 2 Na

Isomer C (Å):
atom,x,y,z
H,-1.977,-1.511,0.827
H,2.602,0.051,1.306
O,-1.179,-1.238,0.377
Na,-0.190,0.631,1.392
O,-0.968,2.671,1.357
Na,-1.027,-1.296,-1.878
Na,0.870,-2.115,0.343
O,-0.616,0.941,-1.569
Na,-1.077,2.890,-0.717
H,1.516,-2.581,-2.464
H,-1.145,3.224,2.113
O,1.031,-2.006,-1.878
Na,1.494,0.129,-1.353
H,-1.080,0.552,-0.818
O,1.817,-0.191,0.819

Neighbours:
H: 5 with 1 O
Na: 4 with 3 O, 1 with 2 O
O: 4 with 1 H and 3 Na, 1 with 1 H and 2 Na